Molecules relaxed and distorted, computed positions (Å). Atoms in the order of the SMILES, hydrogens last

**N#CCC/C(O)=C\c1ccc(F)cc1**

Relaxed:
{"atoms": ["N", "C", "C", "C", "C", "O", "C", "C", "C", "C", "C", "F", "C", "C", "H", "H", "H", "H", "H", "H", "H", "H", "H", "H"],
 "positions": [[2.87, -2.033, 0.096], [2.68, -1.236, 0.911], [2.404, -0.209, 1.916], [1.069, 0.502, 1.661], [-0.106, -0.411, 1.787], [-0.137, -0.968, 3.038], [-1.047, -0.645, 0.865], [-1.073, -0.095, -0.504], [-2.212, 0.583, -0.949], [-2.279, 1.117, -2.23], [-1.187, 0.96, -3.065], [-1.24, 1.478, -4.304], [-0.051, 0.28, -2.672], [-0.004, -0.255, -1.388], [2.392, -0.682, 2.897], [3.22, 0.512, 1.902], [1.067, 0.975, 0.683], [0.967, 1.285, 2.416], [-0.871, -1.583, 3.089], [-1.891, -1.265, 1.156], [-3.054, 0.703, -0.281], [-3.151, 1.648, -2.58], [0.771, 0.16, -3.363], [0.865, -0.821, -1.083]]}

6.947 eV higher:
{"atoms": ["N", "C", "C", "C", "C", "O", "C", "C", "C", "C", "C", "F", "C", "C", "H", "H", "H", "H", "H", "H", "H", "H", "H", "H"],
 "positions": [[2.87, -2.033, 0.096], [2.622, -0.997, 1.155], [2.404, -0.209, 1.916], [1.069, 0.502, 1.661], [-0.106, -0.411, 1.787], [-0.137, -0.968, 3.038], [-1.047, -0.645, 0.865], [-1.073, -0.095, -0.504], [-2.212, 0.583, -0.949], [-2.279, 1.117, -2.23], [-1.187, 0.96, -3.065], [-1.24, 1.478, -4.304], [-0.051, 0.28, -2.672], [-0.004, -0.255, -1.388], [2.392, -0.682, 2.897], [3.22, 0.512, 1.902], [1.067, 0.975, 0.683], [0.967, 1.285, 2.416], [-0.871, -1.583, 3.089], [-1.891, -1.265, 1.156], [-3.054, 0.703, -0.281], [-3.151, 1.648, -2.58], [0.771, 0.16, -3.363], [0.865, -0.821, -1.083]]}

**O=C1[C@@H](CCl)CC[C@@H]1c1cccs1**

1.269 eV higher:
{"atoms": ["O", "C", "C", "C", "Cl", "C", "C", "C", "C", "C", "C", "C", "S", "H", "H", "H", "H", "H", "H", "H", "H", "H", "H", "H"],
 "positions": [[2.009, -0.317, -0.337], [1.123, -0.298, 0.243], [0.801, -1.017, 1.649], [2.026, -0.951, 2.531], [2.385, 0.73, 3.032], [-0.511, -0.46, 2.199], [-1.311, -0.104, 0.941], [-0.269, 0.506, -0.003], [-0.599, 0.551, -1.454], [-0.337, 1.556, -2.342], [-0.717, 1.237, -3.674], [-1.258, -0.012, -3.774], [-1.311, -0.799, -2.254], [0.661, -2.069, 1.375], [2.899, -1.299, 1.987], [1.899, -1.527, 3.442], [-1.03, -1.168, 2.84], [-0.311, 0.44, 2.779], [-1.724, -1.01, 0.492], [-2.139, 0.574, 1.137], [-0.052, 1.529, 0.327], [0.12, 2.489, -2.048], [-0.599, 1.902, -4.515], [-1.64, -0.506, -4.651]]}

Relaxed:
{"atoms": ["O", "C", "C", "C", "Cl", "C", "C", "C", "C", "C", "C", "C", "S", "H", "H", "H", "H", "H", "H", "H", "H", "H", "H", "H"],
 "positions": [[2.009, -0.317, -0.337], [1.006, -0.279, 0.326], [0.801, -1.017, 1.649], [2.026, -0.951, 2.531], [2.385, 0.73, 3.032], [-0.511, -0.46, 2.199], [-1.311, -0.104, 0.941], [-0.269, 0.506, -0.003], [-0.599, 0.551, -1.454], [-0.337, 1.556, -2.342], [-0.717, 1.237, -3.674], [-1.258, -0.012, -3.774], [-1.311, -0.799, -2.254], [0.661, -2.069, 1.375], [2.899, -1.299, 1.987], [1.899, -1.527, 3.442], [-1.03, -1.168, 2.84], [-0.311, 0.44, 2.779], [-1.724, -1.01, 0.492], [-2.139, 0.574, 1.137], [-0.052, 1.529, 0.327], [0.12, 2.489, -2.048], [-0.599, 1.902, -4.515], [-1.64, -0.506, -4.651]]}

**C=C[C@@H](CC)OC/C=C\c1ccco1**

0.435 eV higher:
{"atoms": ["C", "C", "C", "C", "C", "O", "C", "C", "C", "C", "C", "C", "C", "O", "H", "H", "H", "H", "H", "H", "H", "H", "H", "H", "H", "H", "H", "H", "H", "H"],
 "positions": [[0.325, 0.126, 1.839], [0.066, -1.113, 1.43], [0.48, -1.64, 0.079], [1.288, -2.915, 0.209], [2.609, -2.709, 0.828], [-0.697, -2.022, -0.691], [-1.463, -0.9, -1.041], [-0.748, -0.039, -2.047], [-0.529, 1.266, -1.989], [-0.871, 2.262, -0.98], [-0.438, 3.545, -0.807], [-1.12, 4.025, 0.385], [-1.94, 3.031, 0.824], [-1.763, 1.953, -0.017], [0.048, 0.416, 2.771], [0.885, 0.815, 1.202], [-0.487, -1.826, 2.04], [1.077, -0.873, -0.484], [1.461, -3.315, -0.827], [0.701, -3.662, 0.692], [3.244, -1.948, 0.303], [3.214, -3.638, 0.919], [2.537, -2.303, 1.855], [-2.366, -1.298, -1.498], [-1.769, -0.309, -0.172], [-0.366, -0.533, -2.897], [0.041, 1.754, -2.803], [0.267, 4.043, -1.363], [-1.027, 4.985, 0.847], [-2.613, 2.939, 1.647]]}

Relaxed:
{"atoms": ["C", "C", "C", "C", "C", "O", "C", "C", "C", "C", "C", "C", "C", "O", "H", "H", "H", "H", "H", "H", "H", "H", "H", "H", "H", "H", "H", "H", "H", "H"],
 "positions": [[0.352, 0.11, 1.824], [0.077, -1.125, 1.408], [0.469, -1.663, 0.063], [1.294, -2.932, 0.171], [2.642, -2.702, 0.84], [-0.686, -2.006, -0.702], [-1.479, -0.881, -1.063], [-0.758, -0.02, -2.056], [-0.513, 1.298, -1.995], [-0.889, 2.258, -0.981], [-0.456, 3.538, -0.786], [-1.127, 4.025, 0.376], [-1.923, 3.012, 0.796], [-1.797, 1.931, -0.016], [0.054, 0.457, 2.803], [0.881, 0.809, 1.187], [-0.47, -1.811, 2.047], [1.046, -0.895, -0.467], [1.431, -3.324, -0.837], [0.714, -3.674, 0.724], [3.238, -1.982, 0.279], [3.208, -3.629, 0.9], [2.522, -2.315, 1.851], [-2.373, -1.302, -1.523], [-1.776, -0.316, -0.183], [-0.36, -0.558, -2.909], [0.062, 1.742, -2.799], [0.262, 4.057, -1.397], [-1.032, 4.993, 0.833], [-2.613, 2.904, 1.613]]}

**CC(=O)O[C@@H](C[S@@](C)=O)c1ccncc1**

Relaxed:
{"atoms": ["C", "C", "O", "O", "C", "C", "S", "C", "O", "C", "C", "C", "N", "C", "C", "H", "H", "H", "H", "H", "H", "H", "H", "H", "H", "H", "H", "H"],
 "positions": [[3.254, -0.12, 1.72], [1.758, -0.053, 1.679], [1.015, -0.217, 2.606], [1.325, 0.219, 0.422], [-0.1, 0.32, 0.285], [-0.341, 1.05, -1.023], [0.347, 2.724, -0.915], [-0.437, 3.324, -2.415], [-0.347, 3.369, 0.226], [-0.747, -1.039, 0.27], [-0.181, -2.1, -0.43], [-0.84, -3.322, -0.44], [-2.0, -3.547, 0.183], [-2.532, -2.52, 0.851], [-1.95, -1.26, 0.926], [3.676, 0.789, 1.297], [3.594, -0.958, 1.115], [3.579, -0.248, 2.746], [-0.493, 0.911, 1.111], [-1.414, 1.143, -1.195], [0.131, 0.528, -1.857], [-0.15, 4.366, -2.528], [-1.517, 3.241, -2.304], [-0.082, 2.746, -3.267], [0.761, -1.984, -0.948], [-0.417, -4.164, -0.972], [-3.467, -2.719, 1.359], [-2.42, -0.475, 1.501]]}

0.440 eV higher:
{"atoms": ["C", "C", "O", "O", "C", "C", "S", "C", "O", "C", "C", "C", "N", "C", "C", "H", "H", "H", "H", "H", "H", "H", "H", "H", "H", "H", "H", "H"],
 "positions": [[3.216, -0.118, 1.718], [1.772, -0.071, 1.67], [1.048, -0.223, 2.619], [1.32, 0.245, 0.385], [-0.118, 0.35, 0.288], [-0.323, 1.055, -1.052], [0.34, 2.728, -0.91], [-0.444, 3.279, -2.412], [-0.33, 3.361, 0.228], [-0.751, -1.027, 0.228], [-0.199, -2.096, -0.415], [-0.839, -3.336, -0.433], [-1.98, -3.554, 0.211], [-2.558, -2.508, 0.846], [-1.971, -1.282, 0.892], [3.687, 0.805, 1.29], [3.6, -0.963, 1.133], [3.577, -0.258, 2.731], [-0.491, 0.908, 1.116], [-1.376, 1.127, -1.204], [0.114, 0.489, -1.857], [-0.14, 4.386, -2.531], [-1.508, 3.242, -2.254], [-0.122, 2.73, -3.285], [0.779, -1.977, -0.933], [-0.4, -4.158, -0.989], [-3.474, -2.702, 1.369], [-2.465, -0.448, 1.503]]}